**Heats of reaction, computed (isolated molecules, 298.15 K, ±0.6 kcal/mol)**

| reaction | ΔH (kcal/mol) | ΔG (kcal/mol) |
| --- | --- | --- |
| CC#CC(O)C(O)CCF = CC#CC(O)=CCCF + O | 6.3 | -5.5 |
| CC#CC(O)C(O)CCF + C = CC#CC + OCC(O)CCF | 4.0 | 3.6 |
| CC#CC(O)C(O)CCF + [H][H] = CC=CC(O)C(O)CCF | -39.2 | -29.4 |
| CC#CC(O)C(O)CCF + ClCl = CC#CC(O)(Cl)C(O)CCF + Cl | -30.7 | -29.9 |
| CC#CC(O)C(O)CCF + ClCl = CC#CC(O)C(O)(Cl)CCF + Cl | -34.6 | -33.1 |
| CC#CC(O)C(O)CCF + C = CC#CC(O)C(C)O + CCF | 2.5 | 0.3 |
| CC#CC(O)C(O)CCF = CC#CC=C(O)CCF + O | 0.2 | -11.3 |
| CC#CC(O)C(O)CCF = CC#CC(=O)C(O)CCF + [H][H] | 15.0 | 6.3 |
| CC#CC(O)C(O)CO + [H][H] = CC=CC(O)C(O)CO | -39.7 | -30.0 |
| CC#CC(O)C(O)CO + C = CC#CC(O)C(C)O + CO | 6.3 | 3.5 |
| CC#CC(O)C(O)CO + C = CC#CC(C)O + OCCO | 8.2 | 4.9 |
| CC#CC(O)C(O)CO = CC#CC(=O)C(O)CO + [H][H] | 14.5 | 5.3 |
| CC#CC(O)C(O)CO + ClCl = CC#CC(O)C(O)C(O)Cl + Cl | -32.5 | -32.2 |
| CC#CC(O)C(O)CO + ClCl = OCC(O)C(O)C#CCCl + Cl | -23.2 | -22.8 |
| CC#CC(O)C(O)CO = CC#CC(O)C(=O)CO + [H][H] | 17.5 | 7.7 |
| CC#CC(O)C(O)CO = CC#CC=C(O)CO + O | 1.5 | -10.6 |
| CC#CC(O)C(O)COC = CC#CC(O)C=COC + O | 10.7 | -1.2 |
| CC#CC(O)C(O)COC + C = CC#CC(O)C(C)O + COC | 5.9 | 3.6 |
| CC#CC(O)C(O)COC + ClCl = COCC(O)C(O)C#CCCl + Cl | -23.5 | -22.9 |
| CC#CC(O)C(O)COC + C = CC#CC(C)O + COCCO | 7.8 | 4.5 |
| CC#CC(O)C(O)COC = CC#CC=C(O)COC + O | 2.2 | -9.7 |
| CC#CC(O)C(O)COC = CC#CC(O)C(=O)COC + [H][H] | 19.7 | 10.1 |
| CC#CC(O)C(O)COC = CC#CC(=O)C(O)COC + [H][H] | 17.4 | 7.9 |
| CC#CC(O)C(O)COC + ClCl = CC#CC(O)C(O)COCCl + Cl | -30.3 | -30.0 |